Heats of reaction (computed, gas phase, 298.15 K, ±0.5 to 1.3 kcal/mol)

| reaction | type | heat of reaction (kcal/mol) | ΔG (kcal/mol) |
| --- | --- | --- | --- |
| CC(=O)NCN=CCCc1ccccc1 + [H][H] = CC(=O)NCNCCCc1ccccc1 | hydrogenation of the C=N bond | -21.4 | -11.9 |
| CC(=O)NCN=CCCc1ccccc1 + ClCl = CC(=O)NCN=CCC(Cl)c1ccccc1 + Cl | chlorination of a saturated carbon | -28.7 | -27.6 |
| CC(=O)NCN=CCCc1ccccc1 + O[N+](=O)[O-] = CC(=O)NCN=CCCc1ccc([N+](=O)[O-])cc1 + O | nitration of the aromatic ring with nitric acid | -29.9 | -27.9 |
| CC(=O)NCN=CCCc1ccccc1 + ClCl = CC(=O)NCN=CCCc1ccccc1Cl + Cl | chlorination of the aromatic ring | -28.3 | -27.7 |
| NC(C(=O)NCC=O)c1ccccc1 + O[N+](=O)[O-] = NC(C(=O)NCC=O)c1ccccc1[N+](=O)[O-] + O | nitration of the aromatic ring with nitric acid | -27.9 | -26.2 |
| NC(C(=O)NCC=O)c1ccccc1 + ClCl = NC(Cl)(C(=O)NCC=O)c1ccccc1 + Cl | chlorination of a saturated carbon | -32.2 | -31.2 |
| NC(C(=O)NCC=O)c1ccccc1 + OO = NC(C(=O)NCC(=O)O)c1ccccc1 + O | oxidation of the C(=O)-H group with hydrogen peroxide | -87.7 | -86.2 |
| NC(C(=O)NCC=O)c1ccccc1 + NO = NC(C(=O)NCC=NO)c1ccccc1 + O | oxime formation | -11.4 | -9.6 |
| O=S(=O)(C1CCOc2ccccc21)C(F)(F)C1CC1C#CN1CC1 + O[N+](=O)[O-] = O=[N+]([O-])c1ccc2c(c1)OCCC2S(=O)(=O)C(F)(F)C1CC1C#CN1CC1 + O | nitration of the aromatic ring with nitric acid | -29.9 | -28.1 |
| O=S(=O)(C1CCOc2ccccc21)C(F)(F)C1CC1C#CN1CC1 + C = C#CN1CC1 + CC1CC1C(F)(F)S(=O)(=O)C1CCOc2ccccc21 | exchange of groups with methane | 4.6 | 2.5 |
| O=S(=O)(C1CCOc2ccccc21)C(F)(F)C1CC1C#CN1CC1 + C = CC1CC1C#CN1CC1 + O=S(=O)(C(F)F)C1CCOc2ccccc21 | exchange of groups with methane | 11.0 | 7.1 |
| O=S(=O)(C1CCOc2ccccc21)C(F)(F)C1CC1C#CN1CC1 + ClCl = O=S(=O)(C1c2ccccc2OCC1Cl)C(F)(F)C1CC1C#CN1CC1 + Cl | chlorination of a saturated carbon | -28.1 | -26.7 |
| CC(C)C1CCC(N)C(C#N)C1 + ClCl = CC(C)C1CC(Cl)C(N)C(C#N)C1 + Cl | chlorination of a saturated carbon | -31.6 | -30.8 |
| CC(C)C1CCC(N)C(C#N)C1 + ClCl = CC(C)(Cl)C1CCC(N)C(C#N)C1 + Cl | chlorination of a saturated carbon | -32.8 | -31.6 |
| CC(C)C1CCC(N)C(C#N)C1 + C = CC1CCC(N)C(C#N)C1 + CCC | exchange of groups with methane | 2.6 | 0.7 |
| CC(C)C1CCC(N)C(C#N)C1 + C = CC + CCC1CCC(N)C(C#N)C1 | exchange of groups with methane | 3.3 | 2.3 |
| O=C(O)C1CC(=O)N(C(=O)O)C1 + CO = COC(=O)C1CC(=O)N(C(=O)O)C1 + O | esterification with methanol | -5.5 | -4.3 |
| O=C(O)C1CC(=O)N(C(=O)O)C1 + ClCl = O=C(O)N1CC(Cl)(C(=O)O)CC1=O + Cl | chlorination of a saturated carbon | -25.6 | -24.8 |
| O=C(O)C1CC(=O)N(C(=O)O)C1 + ClCl = O=C(O)C1CN(C(=O)O)C(=O)C1Cl + Cl | chlorination of a saturated carbon | -24.5 | -23.9 |
| O=C(O)C1CC(=O)N(C(=O)O)C1 + CN = CNC(=O)N1CC(C(=O)O)CC1=O + O | condensation of the acid with methylamine | -8.8 | -8.4 |
| CSC(CCCc1ccccc1)CC(C)=O + C = CCC(C)=O + CSCCCCc1ccccc1 | exchange of groups with methane | 3.4 | 0.0 |
| CSC(CCCc1ccccc1)CC(C)=O + O[N+](=O)[O-] = CSC(CCCc1cccc([N+](=O)[O-])c1)CC(C)=O + O | nitration of the aromatic ring with nitric acid | -32.7 | -31.0 |
| CSC(CCCc1ccccc1)CC(C)=O + CN = CN=C(C)CC(CCCc1ccccc1)SC + O | imine formation with methylamine | -0.9 | 0.4 |
| CSC(CCCc1ccccc1)CC(C)=O + NO = CSC(CCCc1ccccc1)CC(C)=NO + O | oxime formation | -10.9 | -9.8 |
| CC(C)c1nc(C=O)co1 + [H][H] = CC(C)c1nc(CO)co1 | hydrogenation of the C=O bond | -16.7 | -8.2 |
| CC(C)c1nc(C=O)co1 + O[N+](=O)[O-] = CC(C)c1nc(C=O)c([N+](=O)[O-])o1 + O | nitration of the aromatic ring with nitric acid | -18.9 | -17.7 |
| CC(C)c1nc(C=O)co1 + O = CC(C)c1nc(C(O)O)co1 | hydration of the carbonyl group | -4.6 | 6.7 |
| CC(C)c1nc(C=O)co1 + ClCl = CC(CCl)c1nc(C=O)co1 + Cl | chlorination of a saturated carbon | -27.6 | -27.0 |
| COC(=O)CCC(C)C(=O)O + CN = CNC(=O)C(C)CCC(=O)OC + O | condensation of the acid with methylamine | -5.9 | -5.8 |
| COC(=O)CCC(C)C(=O)O + ClCl = COC(=O)C(Cl)CC(C)C(=O)O + Cl | chlorination of a saturated carbon | -26.2 | -24.9 |
| COC(=O)CCC(C)C(=O)O + ClCl = COC(=O)CCC(C)(Cl)C(=O)O + Cl | chlorination of a saturated carbon | -27.3 | -26.4 |
| COC(=O)CCC(C)C(=O)O + O = CC(CCC(=O)O)C(=O)O + CO | hydrolysis of the C(=O)-O bond | 4.9 | 3.5 |
| CC(=O)OC1CC(C(C)=O)OC1=O + C#N = CC(=O)OC1CC(C(C)(O)C#N)OC1=O | addition of hydrogen cyanide to the carbonyl group | -10.9 | 0.1 |
| CC(=O)OC1CC(C(C)=O)OC1=O + O = CC(=O)C1CC(O)C(=O)O1 + CC(=O)O | hydrolysis of the C(=O)-O bond | 1.9 | -0.6 |
| CC(=O)OC1CC(C(C)=O)OC1=O + C = CC + CC(=O)C1CC(OC=O)C(=O)O1 | exchange of groups with methane | 12.1 | 10.8 |
| CC(=O)OC1CC(C(C)=O)OC1=O + ClCl = CC(=O)OC1CC(C(=O)CCl)OC1=O + Cl | chlorination of a saturated carbon | -22.2 | -22.2 |
| O=CCOCC=O + CN = CN=CCOCC=O + O | imine formation with methylamine | -5.7 | -6.1 |
| O=CCOCC=O + ClCl = O=CCOC(Cl)C=O + Cl | chlorination of a saturated carbon | -30.5 | -31.7 |
| O=CCOCC=O + NO = O=CCOCC=NO + O | oxime formation | -13.7 | -12.9 |
| O=CCOCC=O + OO = O=CCOCC(=O)O + O | oxidation of the C(=O)-H group with hydrogen peroxide | -88.3 | -88.3 |
| CC(=O)NCNc1cccc(NC(C)=O)c1 + ClCl = CC(=O)NCNc1cc(NC(C)=O)ccc1Cl + Cl | chlorination of the aromatic ring | -32.3 | -31.3 |
| CC(=O)NCNc1cccc(NC(C)=O)c1 + C = CC + CC(=O)Nc1cccc(NCNC=O)c1 | exchange of groups with methane | 9.1 | 8.6 |
| CC(=O)NCNc1cccc(NC(C)=O)c1 + O = CC(=O)NCNc1cccc(N)c1 + CC(=O)O | hydrolysis of the C(=O)-N bond | 1.0 | -0.6 |
| CC(=O)NCNc1cccc(NC(C)=O)c1 + ClCl = CC(=O)Nc1cccc(NC(Cl)NC(C)=O)c1 + Cl | chlorination of a saturated carbon | -31.2 | -30.7 |
| OCCC1OCCO1 = O=CCC1OCCO1 + [H][H] | loss of hydrogen from the alcohol | 19.5 | 10.1 |
| OCCC1OCCO1 + C = CCC1OCCO1 + CO | exchange of groups with methane | 7.0 | 4.4 |
| OCCC1OCCO1 + ClCl = OCCC1OCC(Cl)O1 + Cl | chlorination of a saturated carbon | -33.0 | -32.3 |
| OCCC1OCCO1 + ClCl = OCCC1(Cl)OCCO1 + Cl | chlorination of a saturated carbon | -36.4 | -35.7 |